## Electron affinities of radicals (calculated, isolated molecules, 298.15 K, ±2 kJ/mol)

radical,anion,electron affinity (kJ/mol)
COC(=O)COC(=O)[C](O)C1CC1,COC(=O)COC(=O)[C-](O)C1CC1,136.8
CC(C)C1(N(C)[Si](C)(C)C)C[N]C(O)C1,CC(C)C1(N(C)[Si](C)(C)C)C[N-]C(O)C1,150.1
CN(C)c1ncccc1[NH],CN(C)c1ncccc1[NH-],165.7
COC(=O)[CH]OC(=O)C(O)C1CC1,COC(=O)[CH-]OC(=O)C(O)C1CC1,206.8
[O]Cc1cnc2c(n1)CCCO2,[O-]Cc1cnc2c(n1)CCCO2,219.2
CC(C)C1(N(C)[Si](C)(C)C)CNC([O])C1,CC(C)C1(N(C)[Si](C)(C)C)CNC([O-])C1,229.9
COC(=O)COC(=O)C([O])C1CC1,COC(=O)COC(=O)C([O-])C1CC1,240.8
O=[N+]([O-])c1cccc([N]CC(F)(F)F)c1,O=[N+]([O-])c1cccc([N-]CC(F)(F)F)c1,264.5
CC(C)(C)CC=CC([O])=O,CC(C)(C)CC=CC(=O)[O-],329.3